## Calculated electron affinities of radicals (isolated molecules, 298.15 K, ±0.5 kcal/mol)

| radical | anion | electron affinity (kcal/mol) |
| --- | --- | --- |
| [CH2]C(=O)C1CC(C(F)(F)F)CCC1=O | [CH2-]C(=O)C1CC(C(F)(F)F)CCC1=O | 58.8 |
| CC(=O)[C]1CC(C(F)(F)F)CCC1=O | CC(=O)[C-]1CC(C(F)(F)F)CCC1=O | 67.9 |
| CC(=O)C1CC(C(F)(F)F)C[CH]C1=O | CC(=O)C1CC(C(F)(F)F)C[CH-]C1=O | 54.6 |
| [CH2]C(=O)C1CC(C)CCC1=O | [CH2-]C(=O)C1CC(C)CCC1=O | 51.8 |
| CC(=O)[C]1CC(C)CCC1=O | CC(=O)[C-]1CC(C)CCC1=O | 60.4 |
| CC(=O)C1CC(C)C[CH]C1=O | CC(=O)C1CC(C)C[CH-]C1=O | 46.8 |
| [CH2]C(=O)C1CC(C=O)CCC1=O | [CH2-]C(=O)C1CC(C=O)CCC1=O | 58.4 |
| CC(=O)[C]1CC(C=O)CCC1=O | CC(=O)[C-]1CC(C=O)CCC1=O | 67.0 |
| CC(=O)C1C[C](C=O)CCC1=O | CC(=O)C1C[C-](C=O)CCC1=O | 50.4 |
| CC(=O)C1CC(C=O)C[CH]C1=O | CC(=O)C1CC(C=O)C[CH-]C1=O | 52.9 |
| [CH2]C(=O)C1CC(Cl)CCC1=O | [CH2-]C(=O)C1CC(Cl)CCC1=O | 58.2 |
| CC(=O)[C]1CC(Cl)CCC1=O | CC(=O)[C-]1CC(Cl)CCC1=O | 67.1 |
| CC(=O)C1CC(Cl)C[CH]C1=O | CC(=O)C1CC(Cl)C[CH-]C1=O | 54.6 |